Calculated conformers (isolated molecules, atoms numbered as in the SMILES, hydrogens last, ±0.004 eV)

**O=C(Nc1nc(O)nc2cnncc12)c1cncnc1CCO**

conformer: shape, relative energy (eV)
1: O1-C2-N3-C4 -14°; C2-N3-C4-N5 -134°; N5-C6-O7-H25 180°; O1-C2-C15-C16 -49°; N19-C20-C21-C22 -73°; hydrogen bond N3-H···O23 1.85 Å, 0.000
2: O1-C2-N3-C4 -11°; C2-N3-C4-N5 -25°; N5-C6-O7-H25 -180°; O1-C2-C15-C16 -38°; N19-C20-C21-C22 -72°; hydrogen bond N3-H···O23 1.90 Å, 0.052
3: O1-C2-N3-C4 -156°; C2-N3-C4-N5 8°; N5-C6-O7-H25 179°; O1-C2-C15-C16 -125°; N19-C20-C21-C22 -93°; hydrogen bond O23-H···N5 2.03 Å, 0.053
4: O1-C2-N3-C4 163°; C2-N3-C4-N5 8°; N5-C6-O7-H25 180°; O1-C2-C15-C16 -54°; N19-C20-C21-C22 -39°; hydrogen bond O23-H···N19 2.06 Å, 0.140
5: O1-C2-N3-C4 -151°; C2-N3-C4-N5 4°; N5-C6-O7-H25 179°; O1-C2-C15-C16 -123°; N19-C20-C21-C22 9°; hydrogen bond O23-H···N19 2.13 Å, 0.155

**O=C(CO)Nc1cccc(Cl)c1**

1: O1-C2-C3-O4 -179°; C2-C3-O4-H15 -179°; O1-C2-N5-C6 0°; C2-N5-C6-C7 -1°; hydrogen bond N5-H···O4 2.02 Å, 0.000
2: O1-C2-C3-O4 -180°; C2-C3-O4-H15 -179°; O1-C2-N5-C6 0°; C2-N5-C6-C7 180°; hydrogen bond N5-H···O4 2.02 Å, 0.002
3: O1-C2-C3-O4 172°; C2-C3-O4-H15 -93°; O1-C2-N5-C6 1°; C2-N5-C6-C7 -7°; hydrogen bond N5-H···O4 2.11 Å, 0.008
4: O1-C2-C3-O4 -172°; C2-C3-O4-H15 96°; O1-C2-N5-C6 -1°; C2-N5-C6-C7 -177°; hydrogen bond N5-H···O4 2.11 Å, 0.010
5: O1-C2-C3-O4 -2°; C2-C3-O4-H15 2°; O1-C2-N5-C6 -1°; C2-N5-C6-C7 -2°; hydrogen bond O4-H···O1 1.99 Å, 0.013

**C/C(=C\OC(F)(F)F)B(O)O**

1: C2-C3-O4-C5 179°; C3-O4-C5-F6 59°; C1-C2-B9-O10 -180°; C2-B9-O10-H16 180°; C2-B9-O11-H17 0°, 0.000
2: C2-C3-O4-C5 177°; C3-O4-C5-F6 61°; C1-C2-B9-O10 -14°; C2-B9-O10-H16 179°; C2-B9-O11-H17 -6°, 0.063
3: C2-C3-O4-C5 179°; C3-O4-C5-F6 180°; C1-C2-B9-O10 0°; C2-B9-O10-H16 180°; C2-B9-O11-H17 -180°, 0.102

**C#Cc1ccc(-c2ccco2)[nH]1**

1: C5-C6-C7-C8 0°, 0.000
2: C5-C6-C7-C8 179°, 0.048